# Proton affinities (calculated, gas phase, 298.15 K, ±0.5 kcal/mol)

## CC(=O)OCC(=O)OC[N+](=O)[O-]

| ion formed | atom | proton affinity (kcal/mol) |
| --- | --- | --- |
| CC(=O)[OH+]CC(=O)OC[N+](=O)[O-] | O | 178.3 |

## NCOCCl

| ion formed | atom | proton affinity (kcal/mol) |
| --- | --- | --- |
| [NH3+]COCCl | N | 210.9 |

## N#CC1=CCCC1c1ccco1

| ion formed | atom | proton affinity (kcal/mol) |
| --- | --- | --- |
| [NH+]#CC1=CCCC1c1ccco1 | N | 197.8 |